Calculated proton affinities (isolated molecules, 298.15 K, ±0.02 eV)

O=S(=O)(CC(F)(F)F)NCC1CC1

ion formed,atom,proton affinity (eV)
O=S(=[OH+])(CC(F)(F)F)NCC1CC1,O,8.165

O=S(=O)(CC(F)(F)F)NCCO

ion formed,atom,proton affinity (eV)
O=S(=O)(CC(F)(F)F)NCC[OH2+],O,8.696
O=S(=[OH+])(CC(F)(F)F)NCCO,O,8.692

O=S(=O)(CC(F)(F)F)NCCc1ccccc1

ion formed,atom,proton affinity (eV)
O=S(=[OH+])(CC(F)(F)F)NCCc1ccccc1,O,8.453

O=S(=O)(CC1CC1)NCCc1ccccc1

ion formed,atom,proton affinity (eV)
O=S(=[OH+])(CC1CC1)NCCc1ccccc1,O,8.955

O=S(=O)(CC1CC1)NCCl

ion formed,atom,proton affinity (eV)
O=S(=[OH+])(CC1CC1)NCCl,O,8.330

O=S(=O)(CCO)NCBr

ion formed,atom,proton affinity (eV)
O=S(=[OH+])(CCO)NCBr,O,8.533

O=S(=O)(CCO)NCC(F)(F)F

ion formed,atom,proton affinity (eV)
O=S(=[OH+])(CCO)NCC(F)(F)F,O,8.523

O=S(=O)(CCO)NCO

ion formed,atom,proton affinity (eV)
O=S(=O)(CC[OH2+])NCO,O,8.624
O=S(=[OH+])(CCO)NCO,O,8.603
O=S(=O)(CCO)NC[OH2+],O,8.562